Conformers, calculated (gas phase, atoms numbered as in the SMILES, hydrogens last, ±0.004 eV)

C=C[C@H]1C[C@H](C#N)[C@]23CCCC[C@]2(N(C)C)[C@H](Br)C[C@H]13

| conformer | shape | energy above the lowest (eV) |
| --- | --- | --- |
| 1 | C1-C2-C3-C4 12°; C12-C13-N14-C15 175°; C5 on C8 axial; C20 on C8 equatorial; N14 on C13 axial; C17 on C13 equatorial | 0.000 |
| 2 | C1-C2-C3-C4 129°; C12-C13-N14-C15 -54°; C5 on C8 axial; C20 on C8 equatorial; N14 on C13 axial; C17 on C13 equatorial | 0.014 |
| 3 | C1-C2-C3-C4 -127°; C12-C13-N14-C15 -55°; C5 on C8 axial; C20 on C8 equatorial; N14 on C13 axial; C17 on C13 equatorial | 0.015 |
| 4 | C1-C2-C3-C4 120°; C12-C13-N14-C15 173°; C5 on C8 axial; C20 on C8 equatorial; N14 on C13 axial; C17 on C13 equatorial | 0.021 |
| 5 | C1-C2-C3-C4 -109°; C12-C13-N14-C15 173°; C5 on C8 axial; C20 on C8 equatorial; N14 on C13 axial; C17 on C13 equatorial | 0.070 |

C=C[C@H]1C[C@H](C#N)[C@]23CCCC[C@]2(N(C)C)[C@@H](Br)C[C@@H]13

| conformer | shape | energy above the lowest (eV) |
| --- | --- | --- |
| 1 | C1-C2-C3-C4 124°; C12-C13-N14-C15 -178° | 0.000 |
| 2 | C1-C2-C3-C4 -153°; C12-C13-N14-C15 -178° | 0.035 |
| 3 | C1-C2-C3-C4 22°; C12-C13-N14-C15 -178° | 0.051 |

C=C[C@H]1C[C@H](C#N)[C@@]23CCCC[C@]2(N(C)C)[C@H](Br)C[C@@H]13

| conformer | shape | energy above the lowest (eV) |
| --- | --- | --- |
| 1 | C1-C2-C3-C4 4°; C12-C13-N14-C15 60°; C5 on C8 equatorial; C20 on C8 axial; N14 on C13 axial; C17 on C13 equatorial | 0.000 |
| 2 | C1-C2-C3-C4 125°; C12-C13-N14-C15 47° | 0.007 |
| 3 | C1-C2-C3-C4 125°; C12-C13-N14-C15 62°; C5 on C8 equatorial; C20 on C8 axial; N14 on C13 axial; C17 on C13 equatorial | 0.017 |
| 4 | C1-C2-C3-C4 -5°; C12-C13-N14-C15 47° | 0.033 |

C=C[C@H]1C[C@H](C(=O)C(=O)O[C@H](CO)OC)[C@H]2CC[C@@]12C

| conformer | shape | energy above the lowest (eV) |
| --- | --- | --- |
| 1 | C1-C2-C3-C4 3°; C4-C5-C6-O7 -2°; C5-C6-C8-O9 -33°; C6-C8-O10-C11 167°; C8-O10-C11-C12 -138° | 0.000 |
| 2 | C1-C2-C3-C4 125°; C4-C5-C6-O7 -107°; C5-C6-C8-O9 40°; C6-C8-O10-C11 -176°; C8-O10-C11-C12 -91° | 0.024 |
| 3 | C1-C2-C3-C4 -125°; C4-C5-C6-O7 -1°; C5-C6-C8-O9 -36°; C6-C8-O10-C11 169°; C8-O10-C11-C12 -141° | 0.041 |
| 4 | C1-C2-C3-C4 125°; C4-C5-C6-O7 -3°; C5-C6-C8-O9 -44°; C6-C8-O10-C11 175°; C8-O10-C11-C12 -142° | 0.074 |
| 5 | C1-C2-C3-C4 -126°; C4-C5-C6-O7 -111°; C5-C6-C8-O9 42°; C6-C8-O10-C11 -178°; C8-O10-C11-C12 -91° | 0.079 |

C=C[C@H]1C[C@H](C(=O)C(=O)O[C@H](CO)OC)[C@@H]2CC[C@]12C

| conformer | shape | energy above the lowest (eV) |
| --- | --- | --- |
| 1 | C1-C2-C3-C4 3°; C4-C5-C6-O7 3°; C5-C6-C8-O9 -27°; C6-C8-O10-C11 167°; C8-O10-C11-C12 -140° | 0.000 |
| 2 | C1-C2-C3-C4 126°; C4-C5-C6-O7 -1°; C5-C6-C8-O9 -13°; C6-C8-O10-C11 -176°; C8-O10-C11-C12 -87° | 0.005 |
| 3 | C1-C2-C3-C4 126°; C4-C5-C6-O7 -5°; C5-C6-C8-O9 -7°; C6-C8-O10-C11 -177°; C8-O10-C11-C12 -82° | 0.042 |
| 4 | C1-C2-C3-C4 4°; C4-C5-C6-O7 3°; C5-C6-C8-O9 155°; C6-C8-O10-C11 178°; C8-O10-C11-C12 -82° | 0.054 |
| 5 | C1-C2-C3-C4 125°; C4-C5-C6-O7 -126°; C5-C6-C8-O9 23°; C6-C8-O10-C11 177°; C8-O10-C11-C12 -143° | 0.066 |

C=C[C@H]1C[C@H](C(=O)C(=O)O[C@@H](CO)OC)[C@@H]2CC[C@]12C

| conformer | shape | energy above the lowest (eV) |
| --- | --- | --- |
| 1 | C1-C2-C3-C4 125°; C4-C5-C6-O7 0°; C5-C6-C8-O9 -18°; C6-C8-O10-C11 -178°; C8-O10-C11-C12 142° | 0.000 |
| 2 | C1-C2-C3-C4 125°; C4-C5-C6-O7 4°; C5-C6-C8-O9 -32°; C6-C8-O10-C11 179°; C8-O10-C11-C12 78° | 0.002 |
| 3 | C1-C2-C3-C4 125°; C4-C5-C6-O7 -123°; C5-C6-C8-O9 26°; C6-C8-O10-C11 180°; C8-O10-C11-C12 89° | 0.063 |
| 4 | C1-C2-C3-C4 -1°; C4-C5-C6-O7 -2°; C5-C6-C8-O9 -22°; C6-C8-O10-C11 177°; C8-O10-C11-C12 67°; hydrogen bond O13-H···O9 1.95 Å | 0.151 |
| 5 | C1-C2-C3-C4 125°; C4-C5-C6-O7 -126°; C5-C6-C8-O9 24°; C6-C8-O10-C11 178°; C8-O10-C11-C12 66°; hydrogen bond O13-H···O9 2.00 Å | 0.193 |